## Proton affinities (calculated, isolated molecules, 298.15 K, from a machine-learned potential, ±1.9 kJ/mol)

### COC(C)(O)C(C)C

ion formed	atom	proton affinity (kJ/mol)
C[OH+]C(C)(O)C(C)C	O	843

### C=CC(C)(O)C#N

ion formed	atom	proton affinity (kJ/mol)
C=CC(C)(O)C#[NH+]	N	787
C=CC(C)([OH2+])C#N	O	741

### OCCC1=NNCC1

ion formed	atom	proton affinity (kJ/mol)
OCCC1=[NH+]NCC1	N	938
OCCC1=N[NH2+]CC1	N	920

### NCN=CCO

ion formed	atom	proton affinity (kJ/mol)
NC[NH+]=CCO	N	954
[NH3+]CN=CCO	N	911